# Conformers of Nc1ccc([C@H]2CC[C@@H](C(F)F)C2=O)cc1, computed (isolated molecules, atoms numbered as in the SMILES, hydrogens last, ±0.4 kJ/mol)

conformer	shape	energy above the lowest (kJ/mol)
1	H17-N1-C2-C3 -157°; C4-C5-C6-C7 -66°; C8-C9-C10-F11 51°	0.00
2	H17-N1-C2-C3 -155°; C4-C5-C6-C7 -1°; C8-C9-C10-F11 50°	2.95
3	H17-N1-C2-C3 -26°; C4-C5-C6-C7 -169°; C8-C9-C10-F11 -60°	9.57
4	H17-N1-C2-C3 157°; C4-C5-C6-C7 176°; C8-C9-C10-F11 -49°	9.83
5	H17-N1-C2-C3 27°; C4-C5-C6-C7 110°; C8-C9-C10-F11 -178°	11.11